# Calculated heats of reaction (gas phase, 298.15 K, ±2 kJ/mol)

reaction: type | heat of reaction (kJ/mol)
CC(=O)CC(N)(O)CF ⇌ CC(=O)C=C(N)CF + water (O): loss of water | 18.2